Dissociation curves (computed, gas phase, molecules kept rigid in the shapes that they have in contact, zero with the same shapes far apart, ±0.1 kcal/mol)

C#CCO[SiH3] and Oc1ccccc1, O···H:

| distance (Å) | interaction energy (kcal/mol) |
| --- | --- |
| 1.54 | -2.6 |
| 1.74 | -6.4 |
| 1.94 | -7.2 |
| 2.14 | -6.8 |
| 2.34 | -5.9 |
| 2.64 | -4.6 |
| 2.94 | -3.4 |
| 3.44 | -2.2 |
| 3.94 | -1.4 |
| 4.94 | -0.7 |
| 5.94 | -0.3 |
| 7.94 | -0.1 |

[SiH3]c1cccs1 and C1CCOC1, Si···O:

| distance (Å) | interaction energy (kcal/mol) |
| --- | --- |
| 2.60 | -2.9 |
| 2.80 | -5.6 |
| 3.00 | -6.3 |
| 3.20 | -5.9 |
| 3.40 | -5.1 |
| 3.70 | -3.9 |
| 4.00 | -2.8 |
| 4.50 | -1.6 |
| 5.00 | -0.9 |
| 6.00 | -0.3 |
| 7.00 | -0.1 |
| 9.00 | 0.0 |

CC(N)=O and FF, O···F:

| distance (Å) | interaction energy (kcal/mol) |
| --- | --- |
| 2.13 | -0.3 |
| 2.33 | -2.0 |
| 2.53 | -2.3 |
| 2.73 | -2.1 |
| 2.93 | -1.8 |
| 3.23 | -1.3 |
| 3.53 | -0.9 |
| 4.03 | -0.5 |
| 4.53 | -0.2 |
| 5.53 | 0.0 |
| 6.53 | 0.0 |
| 8.53 | 0.0 |